Calculated electron affinities of radicals (isolated molecules, 298.15 K, ±0.5 kcal/mol)

radical	anion	electron affinity (kcal/mol)
[CH2]C(=O)COC(F)(F)F	[CH2-]C(=O)COC(F)(F)F	53.7
CC(=O)[CH]OC(F)(F)F	CC(=O)[CH-]OC(F)(F)F	49.2
[CH2]C(=O)CS	[CH2-]C(=O)CS	51.8
CC(=O)[CH]S	CC(=O)[CH-]S	39.1
CC(=O)C[S]	CC(=O)C[S-]	57.0
[CH2]C(=O)CS(C)(=O)=O	[CH2-]C(=O)CS(C)(=O)=O	59.0
CC(=O)[CH]S(C)(=O)=O	CC(=O)[CH-]S(C)(=O)=O	72.1
[CH2]S(=O)(=O)CC(C)=O	[CH2-]S(=O)(=O)CC(C)=O	58.3
[CH2]C(=O)C[N+](=O)[O-]	[CH2-]C(=O)C[N+](=O)[O-]	58.6
[CH2]C(=O)Cc1ccncc1	[CH2-]C(=O)Cc1ccncc1	52.0
CC(=O)[CH]c1ccncc1	CC(=O)[CH-]c1ccncc1	57.6
[CH2]C(=O)NCC(=O)CC(=O)O	[CH2-]C(=O)NCC(=O)CC(=O)O	47.3
CC(=O)[N]CC(=O)CC(=O)O	CC(=O)[N-]CC(=O)CC(=O)O	83.2
CC(=O)N[CH]C(=O)CC(=O)O	CC(=O)N[CH-]C(=O)CC(=O)O	49.1
CC(=O)NCC(=O)[CH]C(=O)O	CC(=O)NCC(=O)[CH-]C(=O)O	77.5
CC(=O)NCC(=O)CC([O])=O	CC(=O)NCC(=O)CC(=O)[O-]	100.6